Vibrations, computed (isolated molecules, harmonic)

COCCCCc1ccco1, C9H14O2:

Vibrational wavenumbers, cm⁻¹: 32, 42, 67, 93, 107, 200, 222, 248, 304, 349, 370, 450, 555, 611, 636, 688, 743, 765, 811, 839, 874, 899, 906, 941, 973, 983, 1027, 1057, 1087, 1115, 1123, 1165, 1175, 1185, 1187, 1216, 1243, 1252, 1268, 1288, 1330, 1361, 1383, 1404, 1424, 1429, 1480, 1481, 1486, 1495, 1500, 1514, 1535, 1553, 1644, 2978, 2991, 3009, 3041, 3044, 3045, 3057, 3086, 3096, 3109, 3137, 3254, 3266, 3291
Zero-point energy: 136.5 kcal/mol
Entropy at 298.15 K (vibrations below 60 cm^-1 counted as 60): 444.0 J/(mol K)
Rotational constants (GHz): 2.431, 0.543, 0.505

COCCCN(C)C, C6H15NO:

Vibrational wavenumbers, cm⁻¹: 34, 54, 93, 160, 201, 236, 256, 269, 329, 348, 403, 431, 464, 564, 762, 857, 920, 942, 1024, 1069, 1079, 1103, 1106, 1126, 1171, 1181, 1185, 1203, 1248, 1265, 1304, 1317, 1332, 1385, 1418, 1432, 1441, 1468, 1480, 1480, 1495, 1499, 1500, 1508, 1509, 1511, 1518, 1526, 2922, 2930, 2937, 2982, 2992, 3028, 3046, 3052, 3073, 3081, 3086, 3100, 3123, 3129, 3135
Zero-point energy: 132.7 kcal/mol
Entropy at 298.15 K (vibrations below 60 cm^-1 counted as 60): 412.4 J/(mol K)
Rotational constants (GHz): 3.455, 1.031, 0.926

COOCCCC(N)=O, C5H11NO3:

Vibrational wavenumbers, cm⁻¹: 19, 31, 41, 72, 160, 209, 225, 242, 306, 387, 437, 456, 510, 546, 627, 652, 762, 808, 856, 912, 966, 1045, 1057, 1081, 1096, 1144, 1184, 1213, 1220, 1261, 1308, 1319, 1394, 1402, 1433, 1456, 1467, 1477, 1478, 1488, 1519, 1629, 1764, 3028, 3036, 3050, 3069, 3097, 3106, 3106, 3122, 3136, 3609, 3750
Zero-point energy: 105.5 kcal/mol
Entropy at 298.15 K (vibrations below 60 cm^-1 counted as 60): 432.5 J/(mol K)
Rotational constants (GHz): 3.605, 0.748, 0.713

COOCCCF, C4H9FO2:

Vibrational wavenumbers, cm⁻¹: 17, 48, 98, 182, 215, 258, 341, 388, 472, 594, 771, 825, 882, 972, 1011, 1073, 1090, 1128, 1140, 1185, 1217, 1257, 1285, 1326, 1393, 1407, 1435, 1456, 1470, 1476, 1484, 1520, 1524, 3034, 3048, 3059, 3071, 3106, 3111, 3120, 3129, 3143
Zero-point energy: 84.0 kcal/mol
Entropy at 298.15 K (vibrations below 60 cm^-1 counted as 60): 381.2 J/(mol K)
Rotational constants (GHz): 6.004, 1.206, 1.186